## Geometry and vibrations, calculated (isolated molecules, Å, at the energy minimum)

### CC#C[C@H]1CC[C@H]1c1cccs1, C11H12S

Harmonic vibrations (cm^-1): 16, 28, 46, 80, 118, 149, 208, 250, 291, 329, 345, 437, 501, 512, 570, 627, 648, 704, 731, 744, 761, 836, 857, 878, 906, 912, 941, 969, 999, 1046, 1056, 1056, 1069, 1087, 1098, 1144, 1184, 1209, 1238, 1247, 1266, 1273, 1274, 1358, 1382, 1403, 1418, 1482, 1485, 1492, 1492, 1504, 1580, 2313, 3045, 3059, 3073, 3077, 3087, 3118, 3120, 3132, 3146, 3212, 3226, 3255
Zero-point energy: 515.0 kJ/mol
Entropy at 298.15 K (vibrations below 60 cm^-1 counted as 60): 459.7 J/(mol K)
Rotational constants (GHz): 1.064, 0.656, 0.487

24
C11H12S
C -0.3183 0.7178 -1.2832
C 0.8077 -2.5383 -0.6127
H -1.2058 -1.7393 -0.3739
C 0.8651 -0.1744 2.0580
C -1.6882 2.4594 -0.5662
C 0.3264 -0.6103 -1.4403
C 1.1205 -0.6074 0.9605
S 0.3283 2.1006 -2.0809
H -0.9694 -2.3664 -2.0186
C -0.4796 -1.8974 -1.1691
H 2.4183 -0.9536 -0.6506
C -0.8335 3.1440 -1.3814
H -1.9427 0.3610 0.0886
H 0.8018 -0.6840 -2.4196
H -0.1472 1.1934 3.2951
C -1.3900 1.0701 -0.5081
H 0.7233 -3.1770 0.2615
H 1.4675 0.7552 3.8504
H 0.1363 -0.3869 4.0274
H -2.5003 2.9272 -0.0315
C 1.3762 -1.1118 -0.3785
H 1.3691 -3.0510 -1.3919
H -0.8304 4.1954 -1.6123
C 0.5648 0.3736 3.3771

### CC(=O)[C@H]1CC[C@@H]1Br, C6H9BrO

Harmonic vibrations (cm^-1): 32, 93, 134, 137, 220, 261, 296, 368, 499, 574, 604, 703, 790, 863, 932, 945, 971, 986, 1015, 1057, 1108, 1114, 1185, 1216, 1220, 1244, 1262, 1280, 1290, 1378, 1406, 1473, 1484, 1492, 1509, 1770, 3039, 3080, 3083, 3091, 3109, 3116, 3144, 3158, 3162
Zero-point energy: 364.2 kJ/mol
Entropy at 298.15 K (vibrations below 60 cm^-1 counted as 60): 395.8 J/(mol K)
Rotational constants (GHz): 2.144, 0.897, 0.673

17
C6H9BrO
C 1.4905 0.8063 -0.0640
C 0.2403 -0.0451 -0.3574
O -1.1313 1.8419 -0.8015
H 2.1144 0.3954 2.0899
H 2.3895 -0.9285 0.9323
C 0.2806 -0.4669 1.1291
H 1.1969 1.8191 0.2007
H -3.0845 0.2994 -1.2898
C -1.0318 0.6341 -0.7978
H 2.2564 0.8339 -0.8329
H -1.9297 -0.7700 -2.1199
C 1.7596 -0.0764 1.1781
H -2.2931 -1.0558 -0.4282
H 0.4659 -0.9064 -0.9868
H -0.3414 0.1759 1.7461
Br -0.2128 -2.2833 1.5804
C -2.1694 -0.2736 -1.1783